**Bond dissociation enthalpies, computed (isolated molecules, 298.15 K, some bonds left out, ±2 kJ/mol)**

N#Cc1ccc(CF)cc1

| bond | radicals formed | bond dissociation enthalpy (kJ/mol) |
| --- | --- | --- |
| C-C | [C]#N + FCc1cc[c]cc1 | 559.1 |
| C-C | N#Cc1cc[c]cc1 + [CH2]F | 433.4 |
| C-F | [CH2]c1ccc(C#N)cc1 + [F] | 409.6 |
| C-H | N#Cc1[c]cc(CF)cc1 + [H] | 479.3 |
| C-H | N#Cc1c[c]c(CF)cc1 + [H] | 474.0 |
| C-H | N#Cc1ccc([CH]F)cc1 + [H] | 361.1 |

CC(C)(C)N1CCOC(Br)C1

| bond | radicals formed | bond dissociation enthalpy (kJ/mol) |
| --- | --- | --- |
| C-C | [CH3] + C[C](C)N1CCOC(Br)C1 | 341.1 |
| C-N | C[C](C)C + BrC1C[N]CCO1 | 324.2 |
| C-Br | CC(C)(C)N1C[CH]OCC1 + [Br] | 297.3 |
| C-H | [CH2]C(C)(C)N1CCOC(Br)C1 + [H] | 424.3 |
| C-H | CC(C)(C)N1[CH]COC(Br)C1 + [H] | 384.6 |
| C-H | CC(C)(C)N1C[CH]OC(Br)C1 + [H] | 414.1 |
| C-H | CC(C)(C)N1CCO[C](Br)C1 + [H] | 410.6 |

C#CCC(=O)OCC(=O)O

| bond | radicals formed | bond dissociation enthalpy (kJ/mol) |
| --- | --- | --- |
| C-C | [C]#C + [CH2]C(=O)OCC(=O)O | 495.6 |
| C-C | C#C[CH2] + O=[C]OCC(=O)O | 340.2 |
| C-O | C#CC[C]=O + [O]CC(=O)O | 420.8 |
| C-O | C#CCC([O])=O + [CH2]C(=O)O | 346.6 |
| C-C | C#CCC(=O)O[CH2] + O=[C]O | 375.5 |
| C-O | C#CCC(=O)OC[C]=O + [OH] | 456.8 |
| C-H | [C]#CCC(=O)OCC(=O)O + [H] | 558.6 |
| C-H | C#C[CH]C(=O)OCC(=O)O + [H] | 358.8 |
| C-H | C#CCC(=O)O[CH]C(=O)O + [H] | 389.2 |
| O-H | C#CCC(=O)OCC([O])=O + [H] | 466.4 |

O=C1OC(S)CC1Cc1ccccc1

| bond | radicals formed | bond dissociation enthalpy (kJ/mol) |
| --- | --- | --- |
| C-S | O=C1O[CH]CC1Cc1ccccc1 + [SH] | 306.8 |
| C-C | O=C1[CH]CC(S)O1 + [CH2]c1ccccc1 | 310.2 |
| C-C | [CH2]C1CC(S)OC1=O + [c]1ccccc1 | 436.6 |
| C-H | O=C1O[C](S)CC1Cc1ccccc1 + [H] | 394.5 |
| S-H | O=C1OC([S])CC1Cc1ccccc1 + [H] | 368.5 |
| C-H | O=C1OC(S)[CH]C1Cc1ccccc1 + [H] | 404.8 |
| C-H | O=C1OC(S)C[C]1Cc1ccccc1 + [H] | 383.2 |
| C-H | O=C1OC(S)CC1[CH]c1ccccc1 + [H] | 374.8 |
| C-H | O=C1OC(S)CC1Cc1[c]cccc1 + [H] | 469.6 |
| C-H | O=C1OC(S)CC1Cc1c[c]ccc1 + [H] | 471.0 |
| C-H | O=C1OC(S)CC1Cc1cc[c]cc1 + [H] | 472.4 |

CC(=O)Oc1cc(C(C)C)oc1CN

| bond | radicals formed | bond dissociation enthalpy (kJ/mol) |
| --- | --- | --- |
| C-C | [CH3] + CC(C)c1cc(O[C]=O)c(CN)o1 | 401.2 |
| C-O | C[C]=O + CC(C)c1cc([O])c(CN)o1 | 289.4 |
| C-O | CC([O])=O + CC(C)c1c[c]c(CN)o1 | 438.7 |
| C-C | CC(=O)Oc1c[c]oc1CN + C[CH]C | 464.0 |
| C-C | CC(=O)Oc1[c]oc(C(C)C)c1 + [CH2]N | 446.0 |
| C-N | [CH2]c1oc(C(C)C)cc1OC(C)=O + [NH2] | 293.1 |
| C-H | [CH2]C(=O)Oc1cc(C(C)C)oc1CN + [H] | 411.9 |
| C-H | CC(=O)Oc1[c]c(C(C)C)oc1CN + [H] | 504.7 |
| C-H | C[C](C)c1cc(OC(C)=O)c(CN)o1 + [H] | 344.3 |
| C-H | [CH2]C(C)c1cc(OC(C)=O)c(CN)o1 + [H] | 429.3 |
| C-H | CC(=O)Oc1cc(C(C)C)oc1[CH]N + [H] | 337.2 |
| N-H | CC(=O)Oc1cc(C(C)C)oc1C[NH] + [H] | 426.5 |

COCCON=O

| bond | radicals formed | bond dissociation enthalpy (kJ/mol) |
| --- | --- | --- |
| C-O | [CH3] + [O]CCON=O | 354.3 |
| C-O | C[O] + [CH2]CON=O | 360.7 |
| C-C | [CH2]OC + [CH2]ON=O | 353.7 |
| C-O | [CH2]COC + [O]N=O | 252.2 |
| N-O | COCC[O] + [N]=O | 174.3 |
| C-H | [CH2]OCCON=O + [H] | 404.8 |
| C-H | CO[CH]CON=O + [H] | 394.6 |